Computed acidities of COC(C#N)(CC#N)OC (gas phase, 298.15 K, machine-learned potential, ±0.02 eV)

ion formed,atom,deprotonation enthalpy (eV)
COC(C#N)([CH-]C#N)OC,C,15.252